**Computed geometry (isolated molecules, Å, at the energy minimum)**

18
C5H11NO
N -0.10 -0.76 0.92
H -1.35 0.98 0.84
H -0.17 -2.65 -0.02
O 1.99 1.07 0.69
H 0.40 1.19 -1.48
H 0.61 1.57 2.15
H 1.95 0.11 0.83
C -0.11 -0.93 -1.39
H 0.96 -1.11 -1.51
C -0.59 -1.65 -0.13
H -0.62 -1.26 -2.29
C -0.37 0.62 0.49
H -0.52 -0.96 1.82
H 0.60 2.54 0.67
C -0.37 0.55 -1.06
H -1.68 -1.72 -0.14
C 0.71 1.53 1.06
H -1.33 0.86 -1.45
SMILES: OC[C@H]1CCCN1

28
C9H16O3
C 0.38 2.51 -0.46
C -1.11 0.76 -0.00
H 0.13 2.48 -1.53
C -0.24 -0.25 0.77
C 0.99 -0.77 0.03
H 2.46 2.30 -0.72
O -0.28 -1.68 -1.78
C 1.67 1.73 -0.24
C -1.27 -1.25 1.29
C 1.67 0.31 -0.83
C 0.72 -2.00 -0.82
H 1.91 1.71 0.83
H -0.94 -1.78 2.18
C -2.44 -0.33 1.54
H 0.11 0.32 1.63
H 1.18 0.35 -1.80
H -1.08 0.62 -1.09
H 1.71 -1.09 0.79
O -0.73 2.08 0.30
H -1.54 -1.98 0.52
H 1.65 -2.30 -1.32
H -2.32 0.23 2.47
O -2.43 0.57 0.43
H -3.41 -0.82 1.54
H 0.39 -2.83 -0.19
H -0.41 -2.44 -2.35
H 2.70 -0.00 -1.01
H 0.53 3.55 -0.17
SMILES: OC[C@H]1CCCO[C@@H]2OCC[C@@H]12

17
C5H10OS
H 0.43 1.05 2.70
H 1.48 1.26 1.29
C 0.58 0.77 1.66
C -0.85 -0.18 -0.40
H -0.11 -1.23 2.06
C 0.39 -0.97 -0.02
S -0.87 1.30 0.70
H -0.79 -0.63 -2.49
O 0.22 1.08 -2.20
H 1.63 -1.13 1.77
H 0.25 -2.03 -0.25
H -1.82 0.74 -2.09
H -1.76 -0.75 -0.19
H 1.23 -0.60 -0.60
H 0.21 1.81 -1.56
C 0.66 -0.74 1.46
C -0.87 0.25 -1.86
SMILES: OC[C@H]1CCCS1

46
C21H22OS2
H -0.46 4.95 0.86
H 2.82 2.08 0.49
H 3.12 -2.10 0.80
O 3.04 -1.61 -1.15
H -3.62 -2.23 -1.61
S 1.77 1.44 -1.58
H -2.20 -3.07 -3.45
C 1.73 0.29 0.97
C -1.98 -2.13 -2.97
H 1.38 3.91 -0.43
C 1.25 -1.07 0.45
C -1.99 2.06 -0.09
C -2.47 -0.44 -1.30
H 0.65 -0.87 -0.45
H 1.77 -2.69 2.73
H 0.20 0.45 -3.21
H -0.56 -1.06 1.59
C 0.42 3.41 -0.36
H 1.88 -0.92 4.45
C -1.79 3.30 0.55
C -0.91 -1.34 -3.43
H -3.89 1.74 0.89
C -2.76 -1.67 -1.94
H 0.59 -0.02 3.65
C 2.57 1.12 0.02
H 0.19 -2.46 3.47
C 1.42 -0.71 3.49
H -2.58 3.69 1.18
C 0.93 -1.99 2.82
C 2.36 -2.02 0.03
H -4.25 -0.50 -0.07
H 1.93 -3.02 -0.12
C -0.60 -0.15 -2.81
H 0.84 0.87 1.23
H 2.37 -1.33 -1.79
C -1.00 1.52 -0.95
H -0.34 -1.66 -4.29
C 0.30 -1.72 1.46
C -0.61 3.99 0.39
S 2.69 0.13 2.51
C -3.38 0.08 -0.33
H 3.49 0.61 -0.25
C 0.26 2.18 -0.99
C -3.18 1.31 0.20
C -1.33 0.30 -1.68
H -0.08 -2.65 1.04
SMILES: OC[C@H]1CCCS[C@H]1CSc1cccc2ccc3ccccc3c12

46
C21H22OS2
C -1.14 1.04 2.35
H -1.26 0.06 2.79
C -0.55 0.53 -2.12
C 1.25 0.52 1.68
H -0.74 4.64 1.05
H -2.93 3.88 1.90
H -2.08 -1.28 -3.72
C 2.38 -1.64 1.81
C 0.15 -1.65 -1.08
H -1.61 -3.85 -2.15
H -2.64 -1.86 -0.77
H -1.36 1.27 -2.16
H 0.94 1.79 -2.20
C 2.52 1.10 1.42
S 0.37 -2.57 -2.63
H 0.83 -3.31 0.11
C -2.09 3.20 1.88
C 0.24 2.76 1.37
H 2.31 -2.71 1.92
H 4.53 -1.63 1.67
C -2.21 1.91 2.39
H -0.36 0.16 -3.13
C -0.03 -2.64 0.07
H -0.92 -3.26 -0.07
C 0.10 1.41 1.79
H -3.14 1.58 2.83
H 1.60 4.31 0.70
H 4.63 0.81 1.23
C -1.33 -3.11 -2.90
O 0.64 1.12 -1.59
H -1.32 -3.61 -3.86
C 3.63 -1.03 1.65
H -1.06 -0.15 -0.19
C -2.32 -1.95 -2.89
H -3.04 -0.38 -1.61
C 1.21 -0.90 1.79
S -0.29 -1.88 1.70
C 1.52 3.27 0.99
C 3.69 0.32 1.42
H -3.32 -2.34 -3.07
H 1.10 -1.13 -0.94
C -0.95 -0.59 -1.19
H 3.60 2.88 0.85
C 2.62 2.49 1.07
C -2.31 -1.19 -1.57
C -0.87 3.63 1.40
SMILES: OC[C@H]1CCCS[C@@H]1CSc1cccc2ccc3ccccc3c12

33
C11H20OS
H -0.74 -2.26 2.06
H -0.28 -0.32 -3.24
O -0.38 2.17 -2.73
H 0.56 0.27 3.14
H -1.79 1.09 3.27
H -1.78 0.32 -1.68
C -0.27 -0.44 3.07
C -0.77 0.34 -1.27
H 1.99 -0.76 -3.14
C 0.09 -1.55 2.09
H 0.64 1.95 -0.93
H 0.44 -1.89 0.02
C 1.59 -0.27 -2.25
C -1.29 0.86 1.19
S 1.90 -0.14 0.55
H -2.18 1.38 0.84
H 0.97 -2.09 2.42
H -0.43 -0.86 4.06
C 0.08 -0.52 -2.23
H 1.77 0.80 -2.39
H -0.12 -1.58 -2.04
H -0.17 3.11 -2.79
C -1.51 0.29 2.58
H -1.06 2.42 -0.79
H -1.72 -0.94 0.15
H -2.35 -0.41 2.56
C -0.89 -0.22 0.17
H 3.44 -0.47 -1.18
C 0.31 -1.03 0.67
H 2.38 -1.86 -1.01
C 2.40 -0.77 -1.07
C -0.35 1.80 -1.35
H -0.49 1.61 1.25
SMILES: OC[C@H]1CCCS[C@H]2CCCC[C@@H]12